# Reaction enthalpies from bond strengths, computed (gas phase, 298.15 K, bond dissociation enthalpies in kcal/mol, machine-learned potential, ±0.5 kcal/mol)

O=[N+]([O-])COCOCBr + O → OCOCBr + O=[N+]([O-])CO
Broken: C-O in O=[N+]([O-])COCOCBr 90.7, O-H in O 118.6
Formed: C-O in OCOCBr 99.1, O-H in O=[N+]([O-])CO 108.4
ΔH = 209.3 - 207.5 = 1.8 kcal/mol